## Conformers (computed, isolated molecules, atoms numbered as in the SMILES, hydrogens last, machine-learned potential, ±0.004 eV)

### CN(C)CC(=N)C(F)(F)F

conformer: shape | energy above the lowest (eV)
1: C1-N2-C4-C5 158°; N2-C4-C5-N6 -16°; C4-C5-C7-F8 172°; hydrogen bond N6-H···N2 2.28 Å | 0.000
2: C1-N2-C4-C5 -72°; N2-C4-C5-N6 128°; C4-C5-C7-F8 -39° | 0.065
3: C1-N2-C4-C5 166°; N2-C4-C5-N6 -4°; C4-C5-C7-F8 -67° | 0.130
4: C1-N2-C4-C5 66°; N2-C4-C5-N6 -69°; C4-C5-C7-F8 -179° | 0.152
5: C1-N2-C4-C5 -65°; N2-C4-C5-N6 -72°; C4-C5-C7-F8 -56° | 0.209

### COCOCOC[C@H]1CO1

1: C1-O2-C3-O4 -68°; O2-C3-O4-C5 -71°; C3-O4-C5-O6 -72°; O4-C5-O6-C7 -72°; C5-O6-C7-C8 -94° | 0.000
2: C1-O2-C3-O4 -69°; O2-C3-O4-C5 -95°; C3-O4-C5-O6 57°; O4-C5-O6-C7 67°; C5-O6-C7-C8 84° | 0.069
3: C1-O2-C3-O4 -66°; O2-C3-O4-C5 -66°; C3-O4-C5-O6 -163°; O4-C5-O6-C7 66°; C5-O6-C7-C8 172° | 0.112
4: C1-O2-C3-O4 66°; O2-C3-O4-C5 66°; C3-O4-C5-O6 167°; O4-C5-O6-C7 -67°; C5-O6-C7-C8 179° | 0.122
5: C1-O2-C3-O4 69°; O2-C3-O4-C5 177°; C3-O4-C5-O6 68°; O4-C5-O6-C7 70°; C5-O6-C7-C8 83° | 0.122